Reaction enthalpies from bond strengths (computed, isolated molecules, 298.15 K, bond dissociation enthalpies in kJ/mol, machine-learned potential, ±1.9 kJ/mol)

COCCC(C)F + S → CS + COCCCF
Broken: C-C in COCCC(C)F 388.8, S-H in S 380.5
Formed: C-S in CS 311.1, C-H in COCCCF 418.8
ΔH = 769.3 - 729.9 = 39.4 kJ/mol

CN(C)C=CS + CCl → CS + CN(C)C=CCl
Broken: S-C in CN(C)C=CS 365.5, C-Cl in CCl 349.7
Formed: S-C in CS 311.1, C-Cl in CN(C)C=CCl 395.9
ΔH = 715.2 - 707.0 = 8.2 kJ/mol